Calculated enthalpies of homolysis (isolated molecules, 298.15 K, from a machine-learned potential, ±0.02 eV)

[SiH3]OCCCl:

{"bond": "C-Cl", "radicals_formed": "[CH2]CO[SiH3] + chlorine atom, [Cl]", "enthalpy_of_homolysis_ev": 3.687}
{"bond": "C-C", "radicals_formed": "[CH2]O[SiH3] + [CH2]Cl", "enthalpy_of_homolysis_ev": 3.729}
{"bond": "Si-H", "radicals_formed": "[SiH2]OCCCl + hydrogen atom, [H]", "enthalpy_of_homolysis_ev": 4.028}
{"bond": "C-H", "radicals_formed": "[SiH3]O[CH]CCl + hydrogen atom, [H]", "enthalpy_of_homolysis_ev": 4.071}
{"bond": "C-O", "radicals_formed": "[O][SiH3] + [CH2]CCl", "enthalpy_of_homolysis_ev": 4.142}
{"bond": "C-H", "radicals_formed": "[SiH3]OC[CH]Cl + hydrogen atom, [H]", "enthalpy_of_homolysis_ev": 4.280}
{"bond": "O-Si", "radicals_formed": "[SiH3] + [O]CCCl", "enthalpy_of_homolysis_ev": 4.866}

NC(=O)c1nn[nH]n1:

{"bond": "C-N", "radicals_formed": "amino radical, [NH2] + O=[C]c1nn[nH]n1", "enthalpy_of_homolysis_ev": 4.493}
{"bond": "C-C", "radicals_formed": "N[C]=O + [c]1nn[nH]n1", "enthalpy_of_homolysis_ev": 4.707}
{"bond": "N-H", "radicals_formed": "NC(=O)C1=N[N]N=N1 + hydrogen atom, [H]", "enthalpy_of_homolysis_ev": 4.951}
{"bond": "N-H", "radicals_formed": "[NH]C(=O)c1nn[nH]n1 + hydrogen atom, [H]", "enthalpy_of_homolysis_ev": 5.044}

c1cc2c([nH]1)CCC2:

{"bond": "C-H", "radicals_formed": "[CH]1CCc2cc[nH]c21 + hydrogen atom, [H]", "enthalpy_of_homolysis_ev": 3.670}
{"bond": "C-H", "radicals_formed": "[CH]1CCc2[nH]ccc21 + hydrogen atom, [H]", "enthalpy_of_homolysis_ev": 3.840}
{"bond": "N-H", "radicals_formed": "C1=CC2=C(CCC2)[N]1 + hydrogen atom, [H]", "enthalpy_of_homolysis_ev": 3.865}
{"bond": "C-H", "radicals_formed": "[CH]1Cc2cc[nH]c2C1 + hydrogen atom, [H]", "enthalpy_of_homolysis_ev": 4.206}
{"bond": "C-H", "radicals_formed": "[c]1c[nH]c2c1CCC2 + hydrogen atom, [H]", "enthalpy_of_homolysis_ev": 5.144}
{"bond": "C-H", "radicals_formed": "[c]1cc2c([nH]1)CCC2 + hydrogen atom, [H]", "enthalpy_of_homolysis_ev": 5.155}

C#CCOC(=N)CC=C:

{"bond": "C-O", "radicals_formed": "C#C[CH2] + C=CCC(=N)[O]", "enthalpy_of_homolysis_ev": 2.910}
{"bond": "C-C", "radicals_formed": "C#CCO[C]=N + allyl radical, [CH2]C=C", "enthalpy_of_homolysis_ev": 3.494}
{"bond": "C-H", "radicals_formed": "C#CCOC(=N)[CH]C=C + hydrogen atom, [H]", "enthalpy_of_homolysis_ev": 3.694}
{"bond": "C-H", "radicals_formed": "C#C[CH]OC(=N)CC=C + hydrogen atom, [H]", "enthalpy_of_homolysis_ev": 3.788}
{"bond": "C-C", "radicals_formed": "C#CCOC([CH2])=N + vinyl radical, [CH]=C", "enthalpy_of_homolysis_ev": 4.115}
{"bond": "N-H", "radicals_formed": "C#CCOC(=[N])CC=C + hydrogen atom, [H]", "enthalpy_of_homolysis_ev": 4.316}
{"bond": "C-O", "radicals_formed": "C#CC[O] + C=CC[C]=N", "enthalpy_of_homolysis_ev": 4.326}
{"bond": "C-H", "radicals_formed": "C#CCOC(=N)C[C]=C + hydrogen atom, [H]", "enthalpy_of_homolysis_ev": 4.705}
{"bond": "C-H", "radicals_formed": "[CH]=CCC(=N)OCC#C + hydrogen atom, [H]", "enthalpy_of_homolysis_ev": 4.855}
{"bond": "C-C", "radicals_formed": "[C]#C + [CH2]OC(=N)CC=C", "enthalpy_of_homolysis_ev": 5.263}
{"bond": "C-H", "radicals_formed": "[C]#CCOC(=N)CC=C + hydrogen atom, [H]", "enthalpy_of_homolysis_ev": 5.795}

N=C(CN)CCC(=O)O:

{"bond": "C-N", "radicals_formed": "[CH2]C(=N)CCC(=O)O + amino radical, [NH2]", "enthalpy_of_homolysis_ev": 3.431}
{"bond": "C-C", "radicals_formed": "[CH2]C(=N)CN + [CH2]C(=O)O", "enthalpy_of_homolysis_ev": 3.463}
{"bond": "C-H", "radicals_formed": "N=C([CH]N)CCC(=O)O + hydrogen atom, [H]", "enthalpy_of_homolysis_ev": 3.536}
{"bond": "C-C", "radicals_formed": "N=[C]CCC(=O)O + [CH2]N", "enthalpy_of_homolysis_ev": 3.645}
{"bond": "C-H", "radicals_formed": "N=C([CH]CC(=O)O)CN + hydrogen atom, [H]", "enthalpy_of_homolysis_ev": 3.892}
{"bond": "C-C", "radicals_formed": "N=[C]CN + [CH2]CC(=O)O", "enthalpy_of_homolysis_ev": 3.947}
{"bond": "N-H", "radicals_formed": "[N]=C(CN)CCC(=O)O + hydrogen atom, [H]", "enthalpy_of_homolysis_ev": 4.052}
{"bond": "C-C", "radicals_formed": "[CH2]CC(=N)CN + O=[C]O", "enthalpy_of_homolysis_ev": 4.141}
{"bond": "C-H", "radicals_formed": "N=C(CN)C[CH]C(=O)O + hydrogen atom, [H]", "enthalpy_of_homolysis_ev": 4.172}
{"bond": "N-H", "radicals_formed": "[NH]CC(=N)CCC(=O)O + hydrogen atom, [H]", "enthalpy_of_homolysis_ev": 4.374}
{"bond": "O-H", "radicals_formed": "N=C(CN)CCC([O])=O + hydrogen atom, [H]", "enthalpy_of_homolysis_ev": 4.786}
{"bond": "C-O", "radicals_formed": "N=C(CN)CC[C]=O + hydroxyl radical, [OH]", "enthalpy_of_homolysis_ev": 4.801}

OB(O)C1=NOCC1:

{"bond": "C-H", "radicals_formed": "OB(O)C1=NOC[CH]1 + hydrogen atom, [H]", "enthalpy_of_homolysis_ev": 3.626}
{"bond": "C-H", "radicals_formed": "OB(O)C1=NO[CH]C1 + hydrogen atom, [H]", "enthalpy_of_homolysis_ev": 4.057}
{"bond": "O-H", "radicals_formed": "[O]B(O)C1=NOCC1 + hydrogen atom, [H]", "enthalpy_of_homolysis_ev": 5.119}
{"bond": "C-B", "radicals_formed": "O[B]O + [C]1=NOCC1", "enthalpy_of_homolysis_ev": 5.309}
{"bond": "B-O", "radicals_formed": "hydroxyl radical, [OH] + O[B]C1=NOCC1", "enthalpy_of_homolysis_ev": 6.601}

C1CC2CNCOC2O1:

{"bond": "C-H", "radicals_formed": "[CH]1NCOC2OCCC12 + hydrogen atom, [H]", "enthalpy_of_homolysis_ev": 4.085}
{"bond": "C-H", "radicals_formed": "[CH]1CC2CNCOC2O1 + hydrogen atom, [H]", "enthalpy_of_homolysis_ev": 4.121}
{"bond": "C-H", "radicals_formed": "C1CC2CNCO[C]2O1 + hydrogen atom, [H]", "enthalpy_of_homolysis_ev": 4.175}
{"bond": "N-H", "radicals_formed": "C1CC2C[N]COC2O1 + hydrogen atom, [H]", "enthalpy_of_homolysis_ev": 4.193}
{"bond": "C-H", "radicals_formed": "[CH]1NCC2CCOC2O1 + hydrogen atom, [H]", "enthalpy_of_homolysis_ev": 4.265}
{"bond": "C-H", "radicals_formed": "[CH]1COC2OCNCC12 + hydrogen atom, [H]", "enthalpy_of_homolysis_ev": 4.268}
{"bond": "C-H", "radicals_formed": "C1C[C]2CNCOC2O1 + hydrogen atom, [H]", "enthalpy_of_homolysis_ev": 4.300}

FC1=NCCO1:

{"bond": "C-H", "radicals_formed": "FC1=N[CH]CO1 + hydrogen atom, [H]", "enthalpy_of_homolysis_ev": 3.931}
{"bond": "C-H", "radicals_formed": "FC1=NC[CH]O1 + hydrogen atom, [H]", "enthalpy_of_homolysis_ev": 4.189}
{"bond": "C-F", "radicals_formed": "fluorine atom, [F] + [C]1=NCCO1", "enthalpy_of_homolysis_ev": 5.671}